**Electron affinities of radicals, calculated (isolated molecules, 298.15 K, ±2 kJ/mol)**

radical,anion,electron affinity (kJ/mol)
COC(=O)[N]C(C)C(=O)O,COC(=O)[N-]C(C)C(=O)O,342
COC(=O)N[C](C)C(=O)O,COC(=O)N[C-](C)C(=O)O,148
COC(=O)NC(C)C([O])=O,COC(=O)NC(C)C(=O)[O-],386
CO[C](N)C(=O)O,CO[C-](N)C(=O)O,99
COC(N)C([O])=O,COC(N)C(=O)[O-],361
COCN[C](CC#N)C(=O)O,COCN[C-](CC#N)C(=O)O,163
COCNC([CH]C#N)C(=O)O,COCNC([CH-]C#N)C(=O)O,220
COCNC(CC#N)C([O])=O,COCNC(CC#N)C(=O)[O-],408
COCN[C](COC)C(=O)O,COCN[C-](COC)C(=O)O,156